Enthalpies of isomers (computed, gas phase, 298.15 K, machine-learned potential, ±1 kJ/mol)

**C8H18BN3O2**

{"isomer": "N[C@@H](B(O)O)[C@@H]1CN[C@@H]2CCN[C@@H]2C1", "relative_enthalpy_kj_per_mol": 5.3}
{"isomer": "N[C@@H](B(O)O)[C@@H]1CN[C@H]2CCN[C@@H]2C1", "relative_enthalpy_kj_per_mol": 0.0}
{"isomer": "N[C@@H](B(O)O)[C@@H]1CN[C@H]2CCN[C@H]2C1", "relative_enthalpy_kj_per_mol": 3.6}
{"isomer": "N[C@@H](B(O)O)[C@H]1CN[C@@H]2CCN[C@@H]2C1", "relative_enthalpy_kj_per_mol": 7.1}

**C10H9F3**

{"isomer": "FC(F)(F)/C=C/Cc1ccccc1", "relative_enthalpy_kj_per_mol": 0.0}
{"isomer": "FC(F)(F)/C=C\\Cc1ccccc1", "relative_enthalpy_kj_per_mol": 10.5}

**C8H8S**

{"isomer": "c1ccc2c(c1)CCS2", "relative_enthalpy_kj_per_mol": 0.0}
{"isomer": "C=Cc1cscc1C=C", "relative_enthalpy_kj_per_mol": 142.1}